**Calculated bond strengths (gas phase, 298.15 K, ±0.5 kcal/mol)**

**CO[SiH2]c1cccs1**

bond: radicals formed; bond dissociation enthalpy (kcal/mol)
C-H: CO[SiH2]c1cc[c]s1 + hydrogen atom ([H]); 117.3
C-H: CO[SiH2]c1c[c]cs1 + hydrogen atom ([H]); 115.5
C-H: CO[SiH2]c1[c]ccs1 + hydrogen atom ([H]); 114.6
O-Si: methoxy radical (C[O]) + [SiH2]c1cccs1; 113.7
C-Si: CO[SiH2] + [c]1cccs1; 110.8
C-H: [CH2]O[SiH2]c1cccs1 + hydrogen atom ([H]); 97.0
C-O: methyl radical ([CH3]) + [O][SiH2]c1cccs1; 94.6
Si-H: CO[SiH]c1cccs1 + hydrogen atom ([H]); 93.7

**CO[SiH2]c1ccncc1**

O-Si: methoxy radical (C[O]) + [SiH2]c1ccncc1; 113.1
C-H: CO[SiH2]c1[c]cncc1 + hydrogen atom ([H]); 111.9
C-H: CO[SiH2]c1c[c]ncc1 + hydrogen atom ([H]); 106.9
C-Si: CO[SiH2] + [c]1ccncc1; 100.4
C-H: [CH2]O[SiH2]c1ccncc1 + hydrogen atom ([H]); 97.1
C-O: methyl radical ([CH3]) + [O][SiH2]c1ccncc1; 94.5
Si-H: CO[SiH]c1ccncc1 + hydrogen atom ([H]); 92.4

**COc1ccc(CO[SiH2]CF)cc1**

O-Si: COc1ccc(C[O])cc1 + FC[SiH2]; 116.2
C-H: COc1[c]cc(CO[SiH2]CF)cc1 + hydrogen atom ([H]); 112.9
C-H: COc1c[c]c(CO[SiH2]CF)cc1 + hydrogen atom ([H]); 112.8
C-F: [CH2][SiH2]OCc1ccc(OC)cc1 + fluorine atom ([F]); 104.4
C-O: methoxy radical (C[O]) + FC[SiH2]OCc1cc[c]cc1; 102.5
C-C: COc1cc[c]cc1 + [CH2]O[SiH2]CF; 102.5
C-H: [CH2]Oc1ccc(CO[SiH2]CF)cc1 + hydrogen atom ([H]); 97.9
C-H: COc1ccc(CO[SiH2][CH]F)cc1 + hydrogen atom ([H]); 95.1
Si-H: COc1ccc(CO[SiH]CF)cc1 + hydrogen atom ([H]); 93.7
C-Si: COc1ccc(CO[SiH2])cc1 + [CH2]F; 86.1
C-O: [CH2]c1ccc(OC)cc1 + [O][SiH2]CF; 85.4
C-H: COc1ccc([CH]O[SiH2]CF)cc1 + hydrogen atom ([H]); 85.2
C-O: methyl radical ([CH3]) + [O]c1ccc(CO[SiH2]CF)cc1; 65.4